Tautomeric equilibria (computed, isolated molecules, 298.15 K, machine-learned potential, ±0.02 eV)

tautomer A	tautomer B	ΔH (A to B) (eV)	ΔG (A to B) (eV)
CC(=O)NC1CCN(S)C1	CC(O)=NC1CCN(S)C1	0.574	0.592
CC(=O)NC1CCN(S)C1	C=C(O)NC1CCN(S)C1	1.141	1.192
CCc1coc(C(N)=O)n1	CCc1coc(C(=N)O)n1	0.552	0.573
COC(=N)CC(=O)OC	COC(=N)C=C(O)OC	0.513	0.557
COC(=N)CC(=O)OC	COC(=O)C=C(N)OC	0.103	0.121